**Calculated binding of pairs of molecules (isolated molecules, best geometry found, against the relaxed molecules far apart, ±0.4 kJ/mol)**

pair: energy gained on contact (kJ/mol) | closest contact
isobutane, CC(C)C with isobutane, CC(C)C: 7 | H···H 2.45 Å
acetonitrile, CC#N with butane, CCCC: 10 | H···H 2.61 Å
benzene, c1ccccc1 with acetamide, CC(N)=O: 16 | H···H 2.97 Å
dimethylamine, CNC with fluorobenzene, Fc1ccccc1: 17 | N···H 2.35 Å
C#C[C@@H](O)C=C with acetonitrile, CC#N: 18 | O···H 2.45 Å
N/C=C/C=C/S with chloromethane, CCl: 19 | H···H 2.59 Å
acetic acid, CC(=O)O with fluorobenzene, Fc1ccccc1: 22 | H···F 1.92 Å
CO[C@@H]1C[C@@H]1Br with dimethylamine, CNC: 23 | H···H 2.29 Å
CSCCl with acetamide, CC(N)=O: 29 | H···O 2.22 Å
CS(=O)(=O)C=N with benzonitrile, N#Cc1ccccc1: 35 | O···H 2.28 Å
C#CC[S@@](C)=O with acetamide, CC(N)=O: 39 | O···H 1.89 Å
chloride, [Cl-] with carbon disulfide, S=C=S: 44 | Cl···S 3.01 Å

20
CC#N and CCCC, energy gained on contact 10 kJ/mol
C 1.903 2.323 0.270
C 0.532 2.335 0.765
N -0.558 2.337 1.151
H 2.209 3.330 0.003
H 2.569 1.941 1.039
H 1.967 1.684 -0.607
C -1.246 -1.827 1.452
C -1.300 -1.060 0.140
C 0.064 -0.953 -0.526
C 0.018 -0.152 -1.820
H -0.580 -1.331 2.159
H -0.874 -2.841 1.299
H -2.229 -1.897 1.916
H -1.687 -0.055 0.319
H -1.995 -1.548 -0.548
H 0.762 -0.490 0.177
H 0.451 -1.955 -0.725
H -0.654 -0.620 -2.540
H -0.353 0.857 -1.636
H 1.001 -0.079 -2.288

21
c1ccccc1 and CC(N)=O, energy gained on contact 16 kJ/mol
C -1.495 0.624 -0.437
C -1.572 0.900 0.925
C -0.626 1.728 1.521
C 0.401 2.276 0.757
C 0.477 2.001 -0.604
C -0.473 1.176 -1.201
H -2.226 -0.028 -0.894
H -2.362 0.463 1.518
H -0.689 1.946 2.578
H 1.134 2.921 1.221
H 1.269 2.431 -1.200
H -0.415 0.966 -2.260
C 0.805 -2.372 -1.221
C 0.327 -2.143 0.192
N 1.082 -1.284 0.938
O -0.650 -2.708 0.642
H 0.842 -3.443 -1.404
H 0.076 -1.940 -1.904
H 1.781 -1.934 -1.416
H 1.660 -0.617 0.460
H 0.654 -0.963 1.789